## Computed reaction enthalpies from bond strengths (gas phase, 298.15 K, bond dissociation enthalpies in kcal/mol, from a machine-learned potential, ±0.5 kcal/mol)

CSC(C)CC(C)C + C (methane) → CC (ethane) + CSCCC(C)C
Broken: C-C in CSC(C)CC(C)C 82.2, C-H in C (methane) 104.7
Formed: C-C in CC (ethane) 90.0, C-H in CSCCC(C)C 92.5
ΔH = 186.9 - 182.5 = 4.4 kcal/mol